# Conformers (calculated, isolated molecules, atoms numbered as in the SMILES, hydrogens last, machine-learned potential, ±0.004 eV)

## C[Si](C)(C)/C=N\OC(=O)Cc1cccs1

{"conformer": "1", "shape": "C1-Si2-C5-N6 -179°; C5-N6-O7-C8 -169°; N6-O7-C8-O9 5°; O7-C8-C10-C11 -50°; C8-C10-C11-C12 112°", "energy_above_the_lowest_ev": 0.000}
{"conformer": "2", "shape": "C1-Si2-C5-N6 -63°; C5-N6-O7-C8 161°; N6-O7-C8-O9 -5°; O7-C8-C10-C11 67°; C8-C10-C11-C12 59°", "energy_above_the_lowest_ev": 0.003}
{"conformer": "3", "shape": "C1-Si2-C5-N6 -180°; C5-N6-O7-C8 169°; N6-O7-C8-O9 175°; O7-C8-C10-C11 -78°; C8-C10-C11-C12 -66°", "energy_above_the_lowest_ev": 0.028}

## Nc1cc(O)c2c(c1)CCC[C@H]2OC(F)(F)F

{"conformer": "1", "shape": "H18-N1-C2-C3 157°; C3-C4-O5-H21 -162°; C11-C12-O13-C14 -96°; C12-O13-C14-F15 -66°", "energy_above_the_lowest_ev": 0.000}
{"conformer": "2", "shape": "H18-N1-C2-C3 156°; C3-C4-O5-H21 -153°; C11-C12-O13-C14 -60°; C12-O13-C14-F15 83°; hydrogen bond O5-H···O13 2.15 Å", "energy_above_the_lowest_ev": 0.037}
{"conformer": "3", "shape": "H18-N1-C2-C3 159°; C3-C4-O5-H21 -1°; C11-C12-O13-C14 -96°; C12-O13-C14-F15 176°", "energy_above_the_lowest_ev": 0.047}
{"conformer": "4", "shape": "H18-N1-C2-C3 -158°; C3-C4-O5-H21 -157°; C11-C12-O13-C14 -82°; C12-O13-C14-F15 -62°; hydrogen bond O5-H···O13 1.99 Å", "energy_above_the_lowest_ev": 0.063}
{"conformer": "5", "shape": "H18-N1-C2-C3 159°; C3-C4-O5-H21 -4°; C11-C12-O13-C14 -160°; C12-O13-C14-F15 50°", "energy_above_the_lowest_ev": 0.097}

## C=C/C=C(/SC)C(=O)C(=C)C

{"conformer": "1", "shape": "C1-C2-C3-C4 -179°; C3-C4-S5-C6 144°; C3-C4-C7-O8 -91°; C4-C7-C9-C10 -4°", "energy_above_the_lowest_ev": 0.000}
{"conformer": "2", "shape": "C1-C2-C3-C4 -177°; C3-C4-S5-C6 138°; C3-C4-C7-O8 -78°; C4-C7-C9-C10 160°", "energy_above_the_lowest_ev": 0.071}
{"conformer": "3", "shape": "C1-C2-C3-C4 177°; C3-C4-S5-C6 -138°; C3-C4-C7-O8 84°; C4-C7-C9-C10 -165°", "energy_above_the_lowest_ev": 0.072}
{"conformer": "4", "shape": "C1-C2-C3-C4 -177°; C3-C4-S5-C6 135°; C3-C4-C7-O8 -90°; C4-C7-C9-C10 171°", "energy_above_the_lowest_ev": 0.073}
{"conformer": "5", "shape": "C1-C2-C3-C4 39°; C3-C4-S5-C6 139°; C3-C4-C7-O8 -101°; C4-C7-C9-C10 5°", "energy_above_the_lowest_ev": 0.124}

## C=Cc1cccc(C(=O)OCOC)c1

{"conformer": "1", "shape": "C1-C2-C3-C4 -170°; C6-C7-C8-O9 5°; C7-C8-O10-C11 -179°; C8-O10-C11-O12 103°; O10-C11-O12-C13 -73°", "energy_above_the_lowest_ev": 0.000}
{"conformer": "2", "shape": "C1-C2-C3-C4 -1°; C6-C7-C8-O9 179°; C7-C8-O10-C11 175°; C8-O10-C11-O12 -85°; O10-C11-O12-C13 -68°", "energy_above_the_lowest_ev": 0.010}
{"conformer": "3", "shape": "C1-C2-C3-C4 -177°; C6-C7-C8-O9 179°; C7-C8-O10-C11 -179°; C8-O10-C11-O12 179°; O10-C11-O12-C13 -70°", "energy_above_the_lowest_ev": 0.019}
{"conformer": "4", "shape": "C1-C2-C3-C4 5°; C6-C7-C8-O9 178°; C7-C8-O10-C11 -179°; C8-O10-C11-O12 178°; O10-C11-O12-C13 -70°", "energy_above_the_lowest_ev": 0.020}
{"conformer": "5", "shape": "C1-C2-C3-C4 -12°; C6-C7-C8-O9 -2°; C7-C8-O10-C11 -178°; C8-O10-C11-O12 176°; O10-C11-O12-C13 -70°", "energy_above_the_lowest_ev": 0.023}

## C=C/C=C/N(C)C

{"conformer": "1", "shape": "C1-C2-C3-C4 -180°; C3-C4-N5-C6 149°", "energy_above_the_lowest_ev": 0.000}
{"conformer": "2", "shape": "C1-C2-C3-C4 -32°; C3-C4-N5-C6 -150°", "energy_above_the_lowest_ev": 0.150}

18
C=C/C=C/N(C)C conformer 1, 0.000 eV
C 0.908 1.820 -2.878
C 0.063 1.484 -1.893
C 0.294 0.423 -0.935
C -0.606 0.135 0.027
N -0.550 -0.896 0.942
C -1.166 -0.633 2.227
C 0.685 -1.640 1.015
H 0.682 2.625 -3.560
H 1.842 1.292 -3.019
H -0.864 2.037 -1.788
H 1.213 -0.141 -1.026
H -1.507 0.733 0.102
H -2.122 -0.135 2.075
H -1.346 -1.574 2.743
H -0.542 0.002 2.867
H 0.927 -2.054 0.038
H 1.526 -1.015 1.345
H 0.563 -2.462 1.717

18
C=C/C=C/N(C)C conformer 2, 0.150 eV
C 1.809 -1.109 -2.329
C 0.913 -0.115 -2.349
C 0.184 0.411 -1.196
C -0.166 -0.350 -0.141
N -0.898 0.043 0.963
C -0.599 -0.657 2.195
C -1.127 1.460 1.123
H 2.273 -1.456 -3.240
H 2.104 -1.589 -1.405
H 0.704 0.364 -3.300
H -0.112 1.451 -1.235
H 0.091 -1.403 -0.137
H -1.405 -0.498 2.909
H 0.341 -0.320 2.650
H -0.522 -1.724 1.996
H -0.190 2.019 1.245
H -1.650 1.853 0.253
H -1.750 1.622 1.999

## F[SiH2]OCC1CC1

{"conformer": "1", "shape": "F1-Si2-O3-C4 68°; Si2-O3-C4-C5 177°; O3-C4-C5-C6 82°", "energy_above_the_lowest_ev": 0.000}
{"conformer": "2", "shape": "F1-Si2-O3-C4 69°; Si2-O3-C4-C5 161°; O3-C4-C5-C6 -36°", "energy_above_the_lowest_ev": 0.010}
{"conformer": "3", "shape": "F1-Si2-O3-C4 -177°; Si2-O3-C4-C5 178°; O3-C4-C5-C6 83°", "energy_above_the_lowest_ev": 0.082}
{"conformer": "4", "shape": "F1-Si2-O3-C4 180°; Si2-O3-C4-C5 -180°; O3-C4-C5-C6 -35°", "energy_above_the_lowest_ev": 0.088}

16
F[SiH2]OCC1CC1 conformer 1, 0.000 eV
F -3.113 1.286 -0.831
Si -1.775 2.137 -0.731
O -0.609 1.278 -0.016
C -0.001 0.123 -0.595
C 1.086 -0.374 0.299
C 0.711 -1.234 1.467
C 1.403 -1.843 0.280
H -1.412 2.480 -2.115
H -2.032 3.302 0.114
H 0.395 0.380 -1.581
H -0.753 -0.661 -0.722
H 1.914 0.307 0.436
H 1.274 -1.123 2.381
H -0.339 -1.448 1.601
H 0.817 -2.472 -0.375
H 2.435 -2.138 0.387

16
F[SiH2]OCC1CC1 conformer 2, 0.010 eV
F -2.314 0.356 2.705
Si -2.331 0.037 1.151
O -0.873 0.281 0.498
C 0.265 -0.529 0.776
C 1.306 -0.339 -0.291
C 0.902 -0.122 -1.717
C 1.502 1.007 -0.920
H -2.729 -1.374 1.028
H -3.249 0.970 0.499
H -0.034 -1.581 0.823
H 0.671 -0.245 1.750
H 2.195 -0.931 -0.124
H 1.502 -0.579 -2.488
H -0.155 -0.058 -1.926
H 0.831 1.793 -0.612
H 2.510 1.316 -1.151

16
F[SiH2]OCC1CC1 conformer 3, 0.082 eV
F -1.463 3.124 -1.917
Si -0.106 2.487 -1.424
O -0.506 1.208 -0.517
C 0.443 0.390 0.161
C -0.271 -0.669 0.935
C -0.701 -1.914 0.222
C 0.447 -1.963 1.192
H 0.667 2.084 -2.610
H 0.620 3.496 -0.638
H 1.048 1.009 0.829
H 1.112 -0.082 -0.565
H -0.920 -0.301 1.717
H -1.633 -2.369 0.515
H -0.471 -1.982 -0.831
H 1.442 -2.072 0.787
H 0.291 -2.446 2.144

16
F[SiH2]OCC1CC1 conformer 4, 0.088 eV
F 1.403 -2.816 -1.569
Si 1.735 -1.938 -0.300
O 0.596 -0.789 -0.240
C 0.545 0.205 0.776
C -0.629 1.113 0.545
C -1.051 1.470 -0.848
C -1.909 0.562 -0.006
H 1.685 -2.803 0.888
H 3.074 -1.356 -0.479
H 1.473 0.785 0.767
H 0.452 -0.277 1.754
H -0.716 1.890 1.292
H -1.395 2.476 -1.027
H -0.509 1.009 -1.659
H -1.916 -0.482 -0.277
H -2.837 0.950 0.383